Vibrations of CS[C@H]1N[C@@H]1S, C3H7NS2 (calculated, gas phase, harmonic)

Vibrational wavenumbers, cm⁻¹: 60, 130, 174, 202, 253, 299, 346, 451, 724, 747, 754, 853, 892, 926, 979, 1002, 1061, 1112, 1138, 1204, 1270, 1303, 1349, 1380, 1476, 1494, 2694, 3048, 3137, 3141, 3152, 3186, 3492
Zero-point energy: 62.1 kcal/mol
Entropy at 298.15 K (vibrations below 60 cm^-1 counted as 60): 364.9 J/(mol K)
Rotational constants (GHz): 7.317, 1.069, 1.001